**Computed bond dissociation enthalpies of COC(=O)C(N)c1nnc(OC)c(CC(=O)O)c1S (gas phase, 298.15 K, machine-learned potential, ±3 kJ/mol)**

bond: radicals formed; bond dissociation enthalpy (kJ/mol)
- C-C: CO[C]=O + COc1nnc([CH]N)c(S)c1CC(=O)O; 300
- C-O: COC(=O)C(N)c1nnc([O])c(CC(=O)O)c1S + [CH3] (methyl radical); 310
- C-H: COC(=O)[C](N)c1nnc(OC)c(CC(=O)O)c1S + [H] (hydrogen atom); 321
- C-N: COC(=O)[CH]c1nnc(OC)c(CC(=O)O)c1S + [NH2] (amino radical); 326
- C-C: [CH2]c1c(OC)nnc(C(N)C(=O)OC)c1S + O=[C]O; 327
- C-C: COC(=O)[CH]N + COc1nn[c]c(S)c1CC(=O)O; 346
- S-H: COC(=O)C(N)c1nnc(OC)c(CC(=O)O)c1[S] + [H] (hydrogen atom); 350
- C-O: [CH3] (methyl radical) + COc1nnc(C(N)C([O])=O)c(S)c1CC(=O)O; 374
- C-S: COC(=O)C(N)c1[c]c(CC(=O)O)c(OC)nn1 + [SH] (sulfanyl radical); 377
- C-H: COC(=O)C(N)c1nnc(OC)c([CH]C(=O)O)c1S + [H] (hydrogen atom); 382
- C-H: [CH2]Oc1nnc(C(N)C(=O)OC)c(S)c1CC(=O)O + [H] (hydrogen atom); 413
- C-C: COC(=O)C(N)c1nnc(OC)[c]c1S + [CH2]C(=O)O; 417
- C-H: [CH2]OC(=O)C(N)c1nnc(OC)c(CC(=O)O)c1S + [H] (hydrogen atom); 418
- C-O: C[O] (methoxy radical) + COc1nnc(C(N)[C]=O)c(S)c1CC(=O)O; 420
- N-H: COC(=O)C([NH])c1nnc(OC)c(CC(=O)O)c1S + [H] (hydrogen atom); 434
- C-O: COC(=O)C(N)c1nn[c]c(CC(=O)O)c1S + C[O] (methoxy radical); 444
- C-O: COC(=O)C(N)c1nnc(OC)c(C[C]=O)c1S + [OH] (hydroxyl radical); 450
- O-H: COC(=O)C(N)c1nnc(OC)c(CC([O])=O)c1S + [H] (hydrogen atom); 456